# Conformers, computed (gas phase, atoms numbered as in the SMILES, hydrogens last, ±0.4 kJ/mol)

## C=C[C@H]1C[C@@H](c2ccccc2)OC1=O

conformer: shape, energy above the lowest (kJ/mol)
1: C1-C2-C3-C4 16°; C4-C5-C6-C7 -96°, 0.0
2: C1-C2-C3-C4 123°; C4-C5-C6-C7 -83°, 2.1
3: C1-C2-C3-C4 -117°; C4-C5-C6-C7 -95°, 5.6

## CC(=O)[C@H]1C[C@H](C#N)C(=O)O1

1: C1-C2-C4-C5 -177°, 0.0
2: C1-C2-C4-C5 -148°, 0.9
3: C1-C2-C4-C5 90°, 10.5

## CC(=O)[C@H]1C[C@@H](C#N)C(=O)O1

1: C1-C2-C4-C5 -126°, 0.0
2: C1-C2-C4-C5 -102°, 0.8
3: C1-C2-C4-C5 88°, 11.8
4: C1-C2-C4-C5 83°, 13.2

## CC(=O)[C@H]1C[C@H](C(=O)O)C(=O)O1

1: C1-C2-C4-C5 94°; C5-C6-C7-O8 28°; C6-C7-O9-H20 12°; hydrogen bond O9-H···O11 1.84 Å, 0.0
2: C1-C2-C4-C5 180°; C5-C6-C7-O8 25°; C6-C7-O9-H20 12°; hydrogen bond O9-H···O11 1.86 Å, 1.4
3: C1-C2-C4-C5 -145°; C5-C6-C7-O8 -25°; C6-C7-O9-H20 177°, 3.1
4: C1-C2-C4-C5 -173°; C5-C6-C7-O8 -29°; C6-C7-O9-H20 177°, 3.9
5: C1-C2-C4-C5 -153°; C5-C6-C7-O8 17°; C6-C7-O9-H20 11°; hydrogen bond O9-H···O11 1.98 Å, 6.1

## CC(=O)[C@H]1C[C@@H](C(=O)O)C(=O)O1

1: C1-C2-C4-C5 -94°; C5-C6-C7-O8 -27°; C6-C7-O9-H20 -12°; hydrogen bond O9-H···O11 1.85 Å, 0.0
2: C1-C2-C4-C5 -139°; C5-C6-C7-O8 72°; C6-C7-O9-H20 177°, 0.7
3: C1-C2-C4-C5 -94°; C5-C6-C7-O8 30°; C6-C7-O9-H20 -176°, 1.7
4: C1-C2-C4-C5 -97°; C5-C6-C7-O8 -128°; C6-C7-O9-H20 177°, 5.6
5: C1-C2-C4-C5 75°; C5-C6-C7-O8 -28°; C6-C7-O9-H20 -12°; hydrogen bond O9-H···O11 1.84 Å, 9.2

## CC(=O)[C@H]1C[C@H](C(=O)O)OC1=O

1: C1-C2-C4-C5 171°; C5-C6-C7-O8 -81°; C6-C7-O9-H20 -176°, 0.0
2: C1-C2-C4-C5 169°; C5-C6-C7-O8 100°; C6-C7-O9-H20 178°, 2.6
3: C1-C2-C4-C5 169°; C5-C6-C7-O8 94°; C6-C7-O9-H20 177°, 4.3
4: C1-C2-C4-C5 168°; C5-C6-C7-O8 62°; C6-C7-O9-H20 -2°, 4.7
5: C1-C2-C4-C5 169°; C5-C6-C7-O8 12°; C6-C7-O9-H20 -179°, 5.7